Calculated isomers (gas phase, 298.15 K, ±2 kJ/mol)

C9H10O3:

| isomer | ΔH relative to the lowest isomer listed (kJ/mol) |
| --- | --- |
| COCC(=O)Oc1ccccc1 | 88 |
| CC(=O)OCc1cccc(O)c1 | 0 |

C10H12O2:

| isomer | ΔH relative to the lowest isomer listed (kJ/mol) |
| --- | --- |
| C=CC/C=C/C=C/C=C/C(=O)O | 12 |
| C=C/C=C/C=C/C=C/CC(=O)O | 0 |